Enthalpies of isomers (computed, gas phase, 298.15 K, machine-learned potential, ±0.009 eV)

**C5H7F3O2S**

isomer: enthalpy above the lowest of these (eV)
- C[S@@](=O)/C=C(\O)CC(F)(F)F: 0.000
- C[S@@](=O)/C=C(/O)CC(F)(F)F: 0.300

**C4H5N3O2**

- N#CC[C@@H]1N[C@H]1[N+](=O)[O-]: 0.000
- N#CC[C@@H]1N[C@@H]1[N+](=O)[O-]: 0.106

**C11H14O**

- CC/C=C/c1cccc(CO)c1: 0.000
- CC/C=C\c1cccc(CO)c1: 0.089

**C11H15NO**

- NC[C@@H]1CO[C@@H](c2ccccc2)C1: 0.000
- NC[C@@H]1CO[C@H](c2ccccc2)C1: 0.007